## Conformers (computed, isolated molecules, atoms numbered as in the SMILES, hydrogens last, ±0.004 eV)

### C=C(C)CC(=O)[C@@H](O)S(C)(=O)=O

| conformer | shape | energy above the lowest (eV) |
| --- | --- | --- |
| 1 | C1-C2-C4-C5 107°; C2-C4-C5-O6 109°; C4-C5-C7-O8 174°; C5-C7-O8-H21 11°; C5-C7-S9-C10 -167°; hydrogen bond O8-H···O6 1.96 Å | 0.000 |
| 2 | C1-C2-C4-C5 -37°; C2-C4-C5-O6 118°; C4-C5-C7-O8 178°; C5-C7-O8-H21 9°; C5-C7-S9-C10 -166°; hydrogen bond O8-H···O6 1.95 Å | 0.035 |
| 3 | C1-C2-C4-C5 114°; C2-C4-C5-O6 -18°; C4-C5-C7-O8 171°; C5-C7-O8-H21 12°; C5-C7-S9-C10 -164°; hydrogen bond O8-H···O6 1.95 Å | 0.037 |

### CC(C)c1cccc2n[nH]nc12

| conformer | shape | energy above the lowest (eV) |
| --- | --- | --- |
| 1 | C1-C2-C4-C5 118° | 0.000 |
| 2 | C1-C2-C4-C5 62° | 0.036 |

### O=C(O[C@@H]1NCOc2ncncc21)c1ccc2nn[nH]c2c1

| conformer | shape | energy above the lowest (eV) |
| --- | --- | --- |
| 1 | O1-C2-O3-C4 3°; C2-O3-C4-N5 -71°; O1-C2-C14-C15 -180° | 0.000 |
| 2 | O1-C2-O3-C4 -2°; C2-O3-C4-N5 -148°; O1-C2-C14-C15 175° | 0.026 |
| 3 | O1-C2-O3-C4 -1°; C2-O3-C4-N5 -151°; O1-C2-C14-C15 175° | 0.026 |
| 4 | O1-C2-O3-C4 -1°; C2-O3-C4-N5 -147°; O1-C2-C14-C15 -1° | 0.035 |
| 5 | O1-C2-O3-C4 -2°; C2-O3-C4-N5 -153°; O1-C2-C14-C15 -177° | 0.059 |